Bond dissociation enthalpies (computed, isolated molecules, 298.15 K, machine-learned potential, ±0.5 kcal/mol):

O=C(O)C1C=C(B(O)O)C1:

bond: radicals formed, bond dissociation enthalpy (kcal/mol)
- C-O: O=[C]C1C=C(B(O)O)C1 + hydroxyl radical ([OH]), 108.7
- C-C: O=[C]O + OB(O)C1=C[CH]C1, 80.1
- C-B: O=C(O)C1C=[C]C1 + O[B]O, 118.1
- B-O: O=C(O)C1C=C([B]O)C1 + hydroxyl radical ([OH]), 150.7
- O-H: [O]C(=O)C1C=C(B(O)O)C1 + hydrogen atom ([H]), 109.2
- C-H: O=C(O)[C]1C=C(B(O)O)C1 + hydrogen atom ([H]), 84.1
- C-H: O=C(O)C1[C]=C(B(O)O)C1 + hydrogen atom ([H]), 110.2
- O-H: [O]B(O)C1=CC(C(=O)O)C1 + hydrogen atom ([H]), 116.9
- C-H: O=C(O)C1[CH]C(B(O)O)=C1 + hydrogen atom ([H]), 92.5

CC(=O)NCNC(=O)C(N)Br:

- C-C: methyl radical ([CH3]) + NC(Br)C(=O)NCN[C]=O, 89.8
- C-N: acetyl radical (C[C]=O) + [NH]CNC(=O)C(N)Br, 98.3
- C-N: CC([NH])=O + [CH2]NC(=O)C(N)Br, 93.0
- C-N: [CH2]NC(C)=O + [NH]C(=O)C(N)Br, 94.3
- C-N: CC(=O)NC[NH] + NC(Br)[C]=O, 101.9
- C-C: CC(=O)NCN[C]=O + N[CH]Br, 85.0
- C-N: CC(=O)NCNC(=O)[CH]Br + amino radical ([NH2]), 84.6
- C-Br: CC(=O)NCNC(=O)[CH]N + bromine atom ([Br]), 58.2
- C-H: [CH2]C(=O)NCNC(=O)C(N)Br + hydrogen atom ([H]), 98.4
- N-H: CC(=O)[N]CNC(=O)C(N)Br + hydrogen atom ([H]), 110.1
- C-H: CC(=O)N[CH]NC(=O)C(N)Br + hydrogen atom ([H]), 91.7
- N-H: CC(=O)NC[N]C(=O)C(N)Br + hydrogen atom ([H]), 110.7
- C-H: CC(=O)NCNC(=O)[C](N)Br + hydrogen atom ([H]), 85.5
- N-H: CC(=O)NCNC(=O)C([NH])Br + hydrogen atom ([H]), 103.6

CCc1ccnc(Cl)n1:

- C-C: methyl radical ([CH3]) + [CH2]c1ccnc(Cl)n1, 80.3
- C-C: ethyl radical ([CH2]C) + Clc1n[c]ccn1, 100.5
- C-Cl: CCc1ccn[c]n1 + chlorine atom ([Cl]), 93.4
- C-H: [CH2]Cc1ccnc(Cl)n1 + hydrogen atom ([H]), 102.1
- C-H: C[CH]c1ccnc(Cl)n1 + hydrogen atom ([H]), 87.8
- C-H: CCc1[c]cnc(Cl)n1 + hydrogen atom ([H]), 115.1
- C-H: CCc1c[c]nc(Cl)n1 + hydrogen atom ([H]), 107.5

O=COCF:

- C-O: formyl radical ([CH]=O) + [O]CF, 93.9
- C-O: [O]C=O + [CH2]F, 95.7
- C-F: [CH2]OC=O + fluorine atom ([F]), 114.5
- C-H: O=[C]OCF + hydrogen atom ([H]), 98.8
- C-H: O=CO[CH]F + hydrogen atom ([H]), 101.6